**Proton affinities of CC=Cc1cccc(O)c1 (computed, gas phase, 298.15 K, ±0.5 kcal/mol)**

| ion formed | atom | proton affinity (kcal/mol) |
| --- | --- | --- |
| CC=Cc1cccc([OH2+])c1 | O | 180.8 |